Conformers (calculated, gas phase, atoms numbered as in the SMILES, hydrogens last, from a machine-learned potential, ±0.1 kcal/mol)

**COC(=O)[C@@H]1C[C@@H]1CF**

conformer,shape,relative energy (kcal/mol)
1,C1-O2-C3-O4 1°; O2-C3-C5-C6 -161°; C6-C7-C8-F9 -150°,0.00
2,C1-O2-C3-O4 0°; O2-C3-C5-C6 -154°; C6-C7-C8-F9 86°,0.90
3,C1-O2-C3-O4 -3°; O2-C3-C5-C6 22°; C6-C7-C8-F9 -143°,2.11
4,C1-O2-C3-O4 -5°; O2-C3-C5-C6 -31°; C6-C7-C8-F9 -27°,4.73

18
COC(=O)[C@@H]1C[C@@H]1CF conformer 1, 0.00 kcal/mol
C 1.6523 -2.3070 -1.1651
O 1.4542 -1.3738 -0.0970
C 0.2283 -0.8334 -0.0575
O -0.6491 -1.1153 -0.8383
C 0.1093 0.1362 1.0547
C -1.2736 0.4970 1.5260
C -0.4754 1.5100 0.7747
C -0.8862 1.9065 -0.6034
F 0.2389 2.2617 -1.3430
H 0.9524 -3.1338 -1.0780
H 2.6733 -2.6546 -1.0612
H 1.5077 -1.8163 -2.1237
H 0.9104 0.1014 1.7751
H -2.0790 0.0147 0.9911
H -1.4214 0.6369 2.5847
H -0.0227 2.3017 1.3551
H -1.3806 1.0900 -1.1233
H -1.5391 2.7779 -0.5708

18
COC(=O)[C@@H]1C[C@@H]1CF conformer 2, 0.90 kcal/mol
C -0.4003 -1.9013 -2.4615
O -0.0831 -0.5934 -1.9714
C 0.1880 -0.5453 -0.6576
O 0.1656 -1.5167 0.0592
C 0.5195 0.8365 -0.2404
C 1.4079 1.0192 0.9654
C -0.0271 1.4036 1.0591
C -0.9637 0.6214 1.9217
F -0.8870 1.1178 3.2201
H -1.2949 -2.2799 -1.9744
H 0.4231 -2.5846 -2.2731
H -0.5643 -1.7798 -3.5258
H 0.6161 1.5355 -1.0554
H 2.1553 1.7949 0.9166
H 1.6958 0.1071 1.4672
H -0.2512 2.4600 1.0098
H -0.7028 -0.4325 1.9455
H -1.9969 0.7376 1.5950

18
COC(=O)[C@@H]1C[C@@H]1CF conformer 3, 2.11 kcal/mol
C -2.3888 1.1998 0.1482
O -1.2655 0.3144 0.2314
C -0.8089 -0.1053 -0.9635
O -1.3351 0.1843 -2.0076
C 0.3952 -0.9635 -0.8649
C 0.7478 -1.7159 0.3915
C 1.6097 -0.5735 -0.0430
C 1.6419 0.6775 0.7706
F 1.7342 1.7892 -0.0608
H -2.6319 1.4589 1.1722
H -2.1244 2.0860 -0.4221
H -3.2260 0.7022 -0.3332
H 0.6165 -1.4356 -1.8088
H 1.1230 -2.7206 0.2799
H 0.1051 -1.5462 1.2420
H 2.5470 -0.8257 -0.5184
H 0.7421 0.7886 1.3684
H 2.5179 0.6854 1.4181

18
COC(=O)[C@@H]1C[C@@H]1CF conformer 4, 4.73 kcal/mol
C -1.5609 1.4546 1.8484
O -0.8502 0.2930 1.4081
C -1.0870 -0.0427 0.1346
O -1.8943 0.5173 -0.5654
C -0.2674 -1.2015 -0.3276
C 1.1053 -1.4672 0.2168
C 0.9471 -0.9388 -1.1784
C 1.3508 0.4616 -1.5306
F 1.2649 1.2876 -0.4171
H -1.2791 2.3115 1.2420
H -1.2672 1.6009 2.8813
H -2.6331 1.2970 1.7695
H -0.8780 -2.0409 -0.6273
H 1.4587 -0.7728 0.9629
H 1.4108 -2.4938 0.3449
H 1.1047 -1.6354 -1.9909
H 0.6923 0.8782 -2.2923
H 2.3827 0.4915 -1.8790

**COC(=O)[C@@H]1C[C@@H]1F**

conformer,shape,relative energy (kcal/mol)
1,C1-O2-C3-O4 1°; O2-C3-C5-C6 -170°,0.00
2,C1-O2-C3-O4 172°; O2-C3-C5-C6 172°,7.76

15
COC(=O)[C@@H]1C[C@@H]1F conformer 1, 0.00 kcal/mol
C 1.2730 -2.0119 1.3732
O 1.1461 -1.0953 0.2798
C 0.1864 -0.1709 0.4469
O -0.5085 -0.0961 1.4265
C 0.1085 0.7184 -0.7390
C -0.7651 1.9517 -0.6116
C -1.2156 0.8231 -1.4475
F -2.2471 0.0578 -1.0029
H 1.5166 -1.4770 2.2872
H 0.3438 -2.5565 1.5162
H 2.0753 -2.6853 1.0958
H 0.9906 0.7419 -1.3588
H -1.2507 2.0423 0.3489
H -0.4455 2.8633 -1.0904
H -1.2077 0.8947 -2.5243

15
COC(=O)[C@@H]1C[C@@H]1F conformer 2, 7.76 kcal/mol
C -0.7786 1.9425 0.7863
O -1.3577 1.3531 -0.3756
C -0.8018 0.2467 -0.9107
O -1.3734 -0.3318 -1.7912
C 0.5167 -0.1875 -0.3505
C 1.0352 -1.5263 -0.8213
C 0.5177 -1.3880 0.5563
F -0.6854 -1.9514 0.8537
H -0.6279 1.2025 1.5697
H 0.1630 2.4370 0.5522
H -1.4954 2.6834 1.1224
H 1.2228 0.5920 -0.1091
H 0.3845 -2.0234 -1.5252
H 2.0971 -1.6483 -0.9632
H 1.1833 -1.4005 1.4062

**COC(=O)[C@@H]1C[C@H]1F**

conformer,shape,relative energy (kcal/mol)
1,C1-O2-C3-O4 0°; O2-C3-C5-C6 -150°,0.00
2,C1-O2-C3-O4 -1°; O2-C3-C5-C6 119°,5.43

15
COC(=O)[C@@H]1C[C@H]1F conformer 1, 0.00 kcal/mol
C 2.0410 -0.5527 -1.8078
O 1.0565 -0.9405 -0.8416
C 0.3210 0.0734 -0.3671
O 0.4571 1.2227 -0.7122
C -0.6654 -0.3837 0.6316
C -1.9663 0.4041 0.7358
C -0.9347 0.5492 1.7755
F -1.1669 -0.0309 2.9861
H 2.5379 -1.4703 -2.0993
H 1.5640 -0.0830 -2.6635
H 2.7468 0.1447 -1.3653
H -0.7014 -1.4388 0.8485
H -2.0916 1.2201 0.0414
H -2.8421 -0.1712 0.9901
H -0.3558 1.4569 1.8478

15
COC(=O)[C@@H]1C[C@H]1F conformer 2, 5.43 kcal/mol
C 0.4059 1.2498 2.3028
O 0.4992 0.9013 0.9158
C -0.5901 0.2903 0.4262
O -1.5638 0.0349 1.0859
C -0.4497 -0.0149 -1.0294
C -0.5057 -1.4525 -1.5004
C 0.7648 -0.6797 -1.5608
F 1.2036 -0.2841 -2.7910
H -0.4348 1.9180 2.4670
H 1.3413 1.7414 2.5418
H 0.2730 0.3566 2.9072
H -0.9153 0.7135 -1.6780
H -1.0131 -1.6311 -2.4350
H -0.5973 -2.2288 -0.7562
H 1.5820 -0.9146 -0.8960